## Bond dissociation enthalpies (computed, isolated molecules, 298.15 K, some bonds left out, ±2 kJ/mol)

### C=COCC=CSC

bond: radicals formed | bond dissociation enthalpy (kJ/mol)
- C-O: [CH]=C + CSC=CC[O] | 423.5
- C-O: C=C[O] + [CH2]C=CSC | 199.7
- C-C: [CH2]OC=C + [CH]=CSC | 417.9
- C-S: [CH]=CCOC=C + C[S] | 359.5
- C-S: C=COCC=C[S] + [CH3] | 281.5
- C-H: [CH]=COCC=CSC + [H] | 473.1
- C-H: C=[C]OCC=CSC + [H] | 462.6
- C-H: C=CO[CH]C=CSC + [H] | 338.1
- C-H: C=COC[C]=CSC + [H] | 458.9
- C-H: C=COCC=[C]SC + [H] | 432.5
- C-H: [CH2]SC=CCOC=C + [H] | 394.7

### C[Si](C)(C)CC=[N+]=[N-]

- C-Si: [CH3] + C[Si](C)CC=[N+]=[N-] | 386.1
- C-Si: C[Si](C)C + [CH2]C=[N+]=[N-] | 303.2
- C-C: [CH2][Si](C)(C)C + [CH]=[N+]=[N-] | 350.5
- C-H: [CH2][Si](C)(C)CC=[N+]=[N-] + [H] | 422.6
- C-H: C[Si](C)(C)[CH]C=[N+]=[N-] + [H] | 330.8
- C-H: C[Si](C)(C)C[C]=[N+]=[N-] + [H] | 382.5

### NS(=O)(=O)C(O)COC(=O)C1CC1

- N-S: [NH2] + O=C(OCC(O)[S](=O)=O)C1CC1 | 334.0
- C-S: N[S](=O)=O + O=C(OC[CH]O)C1CC1 | 303.0
- C-O: NS(=O)(=O)[CH]COC(=O)C1CC1 + [OH] | 408.1
- C-C: NS(=O)(=O)[CH]O + [CH2]OC(=O)C1CC1 | 363.4
- C-O: [CH2]C(O)S(N)(=O)=O + [O]C(=O)C1CC1 | 377.9
- C-O: NS(=O)(=O)C(O)C[O] + O=[C]C1CC1 | 430.3
- C-C: NS(=O)(=O)C(O)CO[C]=O + [CH]1CC1 | 453.5
- N-H: [NH]S(=O)(=O)C(O)COC(=O)C1CC1 + [H] | 453.4
- C-H: NS(=O)(=O)[C](O)COC(=O)C1CC1 + [H] | 392.8
- O-H: NS(=O)(=O)C([O])COC(=O)C1CC1 + [H] | 463.7
- C-H: NS(=O)(=O)C(O)[CH]OC(=O)C1CC1 + [H] | 422.5
- C-H: NS(=O)(=O)C(O)COC(=O)[C]1CC1 + [H] | 452.4
- C-H: NS(=O)(=O)C(O)COC(=O)C1[CH]C1 + [H] | 459.5

### COC=CC1CC1

- C-O: [CH3] + [O]C=CC1CC1 | 237.4
- C-O: C[O] + [CH]=CC1CC1 | 415.6
- C-C: [CH]=COC + [CH]1CC1 | 461.1
- C-H: [CH2]OC=CC1CC1 + [H] | 405.3
- C-H: CO[C]=CC1CC1 + [H] | 461.6
- C-H: COC=[C]C1CC1 + [H] | 450.0
- C-H: COC=C[C]1CC1 + [H] | 399.2
- C-H: COC=CC1[CH]C1 + [H] | 454.6

### COCC(C)(C)OC

- C-O: [CH3] + COC(C)(C)C[O] | 346.1
- C-O: C[O] + [CH2]C(C)(C)OC | 360.1
- C-C: [CH2]OC + CO[C](C)C | 343.0
- C-C: COC[C](C)OC + [CH3] | 358.7
- C-O: COC[C](C)C + C[O] | 358.5
- C-O: COCC(C)(C)[O] + [CH3] | 342.4
- C-H: [CH2]OCC(C)(C)OC + [H] | 402.8
- C-H: CO[CH]C(C)(C)OC + [H] | 399.1
- C-H: [CH2]C(C)(COC)OC + [H] | 428.7
- C-H: [CH2]OC(C)(C)COC + [H] | 399.2

### CC(=O)NCOC(=O)NCC(C)C

- C-C: [CH3] + CC(C)CNC(=O)OCN[C]=O | 372.2
- C-N: C[C]=O + CC(C)CNC(=O)OC[NH] | 415.7
- C-N: CC([NH])=O + [CH2]OC(=O)NCC(C)C | 417.3
- C-O: [CH2]NC(C)=O + CC(C)CNC([O])=O | 364.9
- C-O: CC(=O)NC[O] + CC(C)CN[C]=O | 423.6
- C-N: CC(=O)NCO[C]=O + CC(C)C[NH] | 432.8
- C-N: CC(=O)NCOC([NH])=O + [CH2]C(C)C | 411.6
- C-C: [CH2]NC(=O)OCNC(C)=O + C[CH]C | 346.8
- C-C: C[CH]CNC(=O)OCNC(C)=O + [CH3] | 373.6
- C-H: [CH2]C(=O)NCOC(=O)NCC(C)C + [H] | 411.5
- N-H: CC(=O)[N]COC(=O)NCC(C)C + [H] | 463.9
- C-H: CC(=O)N[CH]OC(=O)NCC(C)C + [H] | 411.3
- N-H: CC(=O)NCOC(=O)[N]CC(C)C + [H] | 454.6
- C-H: CC(=O)NCOC(=O)N[CH]C(C)C + [H] | 396.0
- C-H: C[C](C)CNC(=O)OCNC(C)=O + [H] | 407.7
- C-H: [CH2]C(C)CNC(=O)OCNC(C)=O + [H] | 426.7

### COC(=O)C1CCCC(C#N)N1

- C-O: C[O] + N#CC1CCCC([C]=O)N1 | 422.4
- C-C: CO[C]=O + N#CC1CCC[CH]N1 | 364.7
- C-C: COC(=O)C1CCC[CH]N1 + [C]#N | 471.8
- C-H: [CH2]OC(=O)C1CCCC(C#N)N1 + [H] | 419.8
- C-H: COC(=O)C1[CH]CCC(C#N)N1 + [H] | 425.9
- C-H: COC(=O)C1C[CH]CC(C#N)N1 + [H] | 416.8
- C-H: COC(=O)C1CC[CH]C(C#N)N1 + [H] | 425.2
- C-H: COC(=O)C1CCC[C](C#N)N1 + [H] | 353.1
- N-H: COC(=O)C1CCCC(C#N)[N]1 + [H] | 417.6

### CCOc1cnc(C)c(F)c1S(C)(=O)=O

- C-C: [CH3] + [CH2]Oc1cnc(C)c(F)c1S(C)(=O)=O | 378.2
- C-O: [CH2]C + Cc1ncc([O])c(S(C)(=O)=O)c1F | 279.7
- C-O: CC[O] + Cc1nc[c]c(S(C)(=O)=O)c1F | 419.0
- C-C: CCOc1cn[c]c(F)c1S(C)(=O)=O + [CH3] | 427.7
- C-F: CCOc1cnc(C)[c]c1S(C)(=O)=O + [F] | 507.4
- C-S: CCOc1[c]c(F)c(C)nc1 + C[S](=O)=O | 320.2
- C-S: CCOc1cnc(C)c(F)c1[S](=O)=O + [CH3] | 298.7
- C-H: [CH2]COc1cnc(C)c(F)c1S(C)(=O)=O + [H] | 431.9
- C-H: C[CH]Oc1cnc(C)c(F)c1S(C)(=O)=O + [H] | 405.4
- C-H: CCOc1[c]nc(C)c(F)c1S(C)(=O)=O + [H] | 446.6
- C-H: [CH2]c1ncc(OCC)c(S(C)(=O)=O)c1F + [H] | 380.2
- C-H: [CH2]S(=O)(=O)c1c(OCC)cnc(C)c1F + [H] | 437.3